Calculated reaction enthalpies from bond strengths (gas phase, 298.15 K, bond dissociation enthalpies in kcal/mol, machine-learned potential, ±0.5 kcal/mol):

CC(C)CC(=O)C[N+](=O)[O-] + C → CC[N+](=O)[O-] + CC(C)CC=O: ΔH 5.1 kcal/mol
  broken: C-C in CC(C)CC(=O)C[N+](=O)[O-] 80.5, C-H in C 104.7
  formed: C-C in CC[N+](=O)[O-] 91.1, C-H in CC(C)CC=O 89.0

CCC(=O)CC=O + ClCl → Cl + CC(Cl)C(=O)CC=O: ΔH -28.3 kcal/mol
  broken: H-C in CCC(=O)CC=O 90.8, Cl-Cl in ClCl 57.8
  formed: H-Cl in Cl 103.0, C-Cl in CC(Cl)C(=O)CC=O 73.9